Reaction enthalpies from bond strengths (calculated, isolated molecules, 298.15 K, bond dissociation enthalpies in kJ/mol, ±2 kJ/mol):

CC1CCN(Cl)CC1 + hydrogen fluoride, F -> fluoromethane, CF + ClN1CCCCC1: ΔH 62 kJ/mol
  broken: C-C in CC1CCN(Cl)CC1 369, F-H in hydrogen fluoride, F 570
  formed: C-F in fluoromethane, CF 461, C-H in ClN1CCCCC1 416